# Electron affinities of radicals (calculated, isolated molecules, 298.15 K, from a machine-learned potential, ±1.9 kJ/mol)

| radical | anion | electron affinity (kJ/mol) |
| --- | --- | --- |
| N#Cc1nccc(C([O])=O)n1 | N#Cc1nccc(C(=O)[O-])n1 | 419 |
| CN1C[N]C2CSC2C1 | CN1C[N-]C2CSC2C1 | 138 |
| [CH2]C(=O)C1CCCC(N)O1 | [CH2-]C(=O)C1CCCC(N)O1 | 185 |
| [O]C(=O)c1cnc[nH]1 | O=C([O-])c1cnc[nH]1 | 381 |
| O=C(O)C1=CN=C[N]1 | O=C(O)c1cnc[n-]1 | 323 |
| [CH2]C(=O)NCN=C=O | [CH2-]C(=O)NCN=C=O | 197 |
| CC(=O)[N]CN=C=O | CC(=O)[N-]CN=C=O | 309 |